Computed dissociation curves (gas phase, molecules kept rigid in the shapes that they have in contact, zero with the same shapes far apart, machine-learned potential, ±0.004 eV):

Cc1ccccc1 and O=CC=O, C···C:

distance (Å): interaction energy (eV)
- 2.71: -0.098
- 2.91: -0.219
- 3.11: -0.246
- 3.31: -0.231
- 3.51: -0.201
- 3.81: -0.152
- 4.11: -0.111
- 4.61: -0.065
- 5.11: -0.037
- 6.11: -0.015
- 7.11: -0.007
- 9.11: -0.002

C=C[C@@H](O)OC and CO, H···O:

- 1.49: -0.125
- 1.69: -0.332
- 1.89: -0.377
- 2.09: -0.353
- 2.29: -0.305
- 2.59: -0.229
- 2.89: -0.165
- 3.39: -0.093
- 3.89: -0.052
- 4.89: -0.018
- 5.89: -0.007
- 7.89: -0.002

O=C=O and FF, C···F:

- 2.58: 0.001
- 2.78: -0.028
- 2.98: -0.033
- 3.18: -0.030
- 3.38: -0.025
- 3.68: -0.017
- 3.98: -0.011
- 4.48: -0.005
- 4.98: -0.002
- 5.98: -0.001
- 6.98: 0.000
- 8.98: 0.000

[Br-] and C[N+](=O)[O-], Br···C:

- 2.87: -0.497
- 3.07: -0.604
- 3.27: -0.630
- 3.47: -0.614
- 3.67: -0.580
- 3.97: -0.517
- 4.27: -0.456
- 4.77: -0.370
- 5.27: -0.305
- 6.27: -0.212
- 7.27: -0.157
- 9.27: -0.098

[SiH3]CCl and CO, Cl···H:

- 2.16: -0.076
- 2.36: -0.173
- 2.56: -0.194
- 2.76: -0.182
- 2.96: -0.158
- 3.26: -0.121
- 3.56: -0.090
- 4.06: -0.055
- 4.56: -0.035
- 5.56: -0.016
- 6.56: -0.009
- 8.56: -0.003

Fc1cccs1 and C#N, S···C:

- 3.29: -0.079
- 3.49: -0.135
- 3.69: -0.148
- 3.89: -0.141
- 4.09: -0.125
- 4.39: -0.099
- 4.69: -0.075
- 5.19: -0.047
- 5.69: -0.030
- 6.69: -0.013
- 7.69: -0.006
- 9.69: -0.002